Enthalpies of homolysis (calculated, gas phase, 298.15 K, ±2 kJ/mol)

NCC(CO)C(=O)NCC=O:

bond	radicals formed	enthalpy of homolysis (kJ/mol)
N-H	NCC(CO)C(=O)[N]CC=O + hydrogen atom, [H]	471
O-H	NCC(C[O])C(=O)NCC=O + hydrogen atom, [H]	459
C-N	NCC([C]=O)CO + [NH]CC=O	428
N-H	[NH]CC(CO)C(=O)NCC=O + hydrogen atom, [H]	425
C-O	[CH2]C(CN)C(=O)NCC=O + hydroxyl radical, [OH]	416
C-H	NC[C](CO)C(=O)NCC=O + hydrogen atom, [H]	403
C-H	NCC([CH]O)C(=O)NCC=O + hydrogen atom, [H]	401
C-C	NC[CH]CO + O=[C]NCC=O	389
C-H	N[CH]C(CO)C(=O)NCC=O + hydrogen atom, [H]	383
C-N	[NH]C(=O)C(CN)CO + [CH2]C=O	382
C-H	NCC(CO)C(=O)NC[C]=O + hydrogen atom, [H]	380
C-N	amino radical, [NH2] + [CH2]C(CO)C(=O)NCC=O	374
C-C	NC[CH]C(=O)NCC=O + [CH2]O	364
C-H	NCC(CO)C(=O)N[CH]C=O + hydrogen atom, [H]	353
C-C	[CH2]N + O=CCNC(=O)[CH]CO	340
C-C	[CH2]NC(=O)C(CN)CO + formyl radical, [CH]=O	326

CC(=O)Oc1cc(C(C)(C)C)on1:

bond	radicals formed	enthalpy of homolysis (kJ/mol)
C-H	CC(=O)Oc1[c]c(C(C)(C)C)on1 + hydrogen atom, [H]	508
C-C	CC(=O)Oc1c[c]on1 + tert-butyl radical, C[C](C)C	459
C-H	[CH2]C(C)(C)c1cc(OC(C)=O)no1 + hydrogen atom, [H]	432
C-O	CC([O])=O + CC(C)(C)c1c[c]no1	429
C-H	[CH2]C(=O)Oc1cc(C(C)(C)C)on1 + hydrogen atom, [H]	412
C-C	methyl radical, [CH3] + CC(C)(C)c1cc(O[C]=O)no1	396
C-O	acetyl radical, C[C]=O + CC(C)(C)c1cc([O])no1	325
C-C	C[C](C)c1cc(OC(C)=O)no1 + methyl radical, [CH3]	314

CC(=O)Cc1cc(C2CC2)no1:

bond	radicals formed	enthalpy of homolysis (kJ/mol)
C-H	CC(=O)Cc1[c]c(C2CC2)no1 + hydrogen atom, [H]	506
C-C	CC(=O)Cc1c[c]no1 + [CH]1CC1	498
C-H	CC(=O)Cc1cc(C2[CH]C2)no1 + hydrogen atom, [H]	458
C-C	[CH2]C(C)=O + [c]1cc(C2CC2)no1	437
C-H	CC(=O)Cc1cc([C]2CC2)no1 + hydrogen atom, [H]	428
C-H	[CH2]C(=O)Cc1cc(C2CC2)no1 + hydrogen atom, [H]	401
C-C	methyl radical, [CH3] + O=[C]Cc1cc(C2CC2)no1	362
C-H	CC(=O)[CH]c1cc(C2CC2)no1 + hydrogen atom, [H]	344
C-C	acetyl radical, C[C]=O + [CH2]c1cc(C2CC2)no1	294